Snake of single atoms of H and N, H6N6, calculated

Start (Å):
N 0.11 -0.06 -0.10
H 0.56 0.79 0.01
N 1.32 1.36 -0.07
H 2.03 0.83 -0.06
N 2.68 -0.16 -0.06
H 3.19 -0.97 0.13
N 4.23 -1.43 0.06
H 5.03 -0.52 -0.05
N 5.50 0.27 -0.03
H 6.20 1.14 0.09
N 6.91 1.35 0.05
H 7.62 0.59 0.06

Relaxed: 3 H2N2
Energy released: 29.2 eV, ±2%

Relaxed positions (Å):
N 0.03 -1.70 -1.58
H 1.61 -0.50 -1.39
N 0.98 -1.22 -0.99
H 1.25 -1.48 -0.03
N 3.36 0.04 0.47
H 4.11 0.33 1.13
N 3.49 0.63 -0.61
H 4.32 1.26 -0.59
N 5.97 1.65 0.96
H 6.00 2.53 1.50
N 7.15 1.26 0.85
H 7.12 0.39 0.31


Spider of single atoms of Ca and F, Ca23F16

Start (Å):
Ca 2.38 0.09 -0.06
Ca 1.33 1.84 0.05
Ca -0.55 2.05 -0.01
Ca -1.93 0.96 -0.02
Ca -1.91 -0.96 0.06
Ca -0.41 -2.12 -0.04
Ca 1.38 -1.76 0.00
F 4.09 1.64 1.04
F 5.71 2.50 1.71
F 6.91 2.87 0.13
F 8.31 3.42 -1.48
Ca 1.63 4.10 0.98
Ca 2.19 5.61 1.76
Ca 2.88 7.01 0.09
Ca 3.44 8.40 -1.50
F -1.64 4.08 1.00
F -2.32 5.75 1.79
F -3.01 6.99 0.11
F -3.57 8.25 -1.54
Ca -3.95 1.59 1.06
Ca -5.72 2.33 1.74
Ca -7.03 2.78 0.15
Ca -8.40 3.38 -1.50
F -4.01 -1.65 1.02
F -5.69 -2.44 1.73
F -7.02 -2.97 0.03
F -8.34 -3.53 -1.54
Ca -1.60 -4.03 1.07
Ca -2.47 -5.74 1.78
Ca -2.82 -7.06 0.17
Ca -3.37 -8.37 -1.51
F 1.70 -4.02 1.10
F 2.30 -5.70 1.76
F 2.98 -6.98 0.16
F 3.50 -8.37 -1.47
Ca 3.99 -1.67 1.11
Ca 5.92 -2.35 1.82
Ca 7.02 -2.93 0.14
Ca 8.33 -3.36 -1.61

Relaxed: Ca23F16
Energy released: 171.0 eV, ±2%

Relaxed positions (Å):
Ca (3.01, -0.72, 0.41); Ca (2.63, 2.53, 0.23); Ca (-0.68, 3.62, 0.30); Ca (-2.93, 1.31, 0.90); Ca (-4.04, -2.05, 1.49); Ca (-0.99, -2.31, -0.38); Ca (1.61, -4.01, -0.10); F (2.92, 0.92, 1.75); F (1.36, 4.21, 1.22); F (3.25, 4.42, -0.71); F (3.51, 0.84, -0.91); Ca (1.90, 5.92, -0.06); Ca (3.30, 9.53, 0.37); Ca (4.79, 12.83, -1.43); Ca (5.80, 15.17, -4.59); F (-1.75, 2.65, 2.00); F (-2.45, 2.65, -0.64); F (-0.10, 5.52, -0.66); F (0.60, 1.99, -0.31); Ca (-6.91, -0.04, 0.80); Ca (-9.25, 1.50, 3.41); Ca (-9.73, 2.33, -0.47); Ca (-12.31, 3.44, -3.42); F (-4.78, 0.12, 1.40); F (-3.04, -3.12, 3.02); F (-2.75, -3.48, 0.37); F (-2.33, -0.79, 0.59); Ca (-1.82, -4.69, 2.13); Ca (-1.79, -7.67, 4.86); Ca (-1.44, -8.35, 1.01); Ca (-2.53, -11.28, -1.70); F (1.14, -1.72, -0.09); F (-0.12, -3.62, 1.25); F (3.59, -2.93, 0.39); F (0.08, -3.74, -1.56); Ca (5.01, -4.59, 0.75); Ca (7.68, -5.11, 3.47); Ca (8.61, -5.38, -0.39); Ca (11.18, -6.26, -3.43)

Heated to 2200 K, 1.5 ps at each temperature: Ca21F16 and 2 Ca


Spiral of single atoms of C and O, C15O14

Start (Å):
C -0.44 1.00 -0.07
O -1.54 -0.15 -0.04
O -1.25 -1.72 0.00
C 0.25 -2.26 0.05
O 1.58 -2.01 0.01
C 2.83 -0.93 -0.04
O 3.10 0.57 -0.07
C 2.64 2.11 0.07
O 1.57 3.06 0.04
C -0.09 3.75 -0.07
C -1.55 3.66 -0.03
O -2.91 2.99 -0.10
O -3.96 1.77 -0.01
C -4.47 0.42 0.09
C -4.38 -1.26 0.12
O -4.09 -2.67 -0.04
C -2.95 -4.11 0.04
O -1.78 -4.83 0.05
C -0.15 -5.11 0.11
C 1.32 -5.21 -0.02
C 2.91 -4.80 -0.00
O 4.12 -3.83 -0.02
C 5.19 -2.70 -0.16
O 5.83 -1.32 -0.08
C 5.90 0.23 0.10
O 5.84 1.83 0.05
O 5.38 3.24 -0.15
C 4.51 4.49 0.01
O 3.45 5.69 0.10

Relaxed: C2O2, 3 CO2, C2O, C3 and 5 CO (carbon monoxide)
Energy released: 6478 kJ/mol, ±2%

Heated to 2200 K, 1.5 ps at each temperature: 3 CO2, C2O, C3 and 7 CO


Spring of single atoms of C and O, C12O13

Start (Å):
O 2.19 0.09 0.05
C 1.56 1.25 0.32
O 0.56 1.88 0.51
C -0.69 1.97 0.86
O -1.69 1.01 1.12
C -1.97 -0.28 1.32
O -1.51 -1.38 1.70
C -0.41 -2.07 1.93
O 0.95 -1.85 2.23
C 1.85 -0.82 2.42
O 2.06 0.38 2.72
C 1.43 1.55 3.07
O 0.26 2.01 3.27
C -1.04 1.72 3.56
O -1.97 0.71 4.01
C -2.04 -0.46 4.15
O -1.20 -1.59 4.51
C -0.15 -2.11 4.78
O 1.22 -1.72 5.07
C 1.96 -0.61 5.22
O 1.84 0.73 5.57
C 1.09 1.77 5.80
O -0.05 2.00 6.16
C -1.35 1.48 6.38
O -2.07 0.33 6.67

Relaxed: 2 CO2, 9 CO and C
Energy released: 43.4 eV, ±2%

Relaxed positions (Å):
O (-0.04, 0.75, -0.64); C (0.51, 0.62, 0.34); O (-2.72, 3.74, -0.65); C (-2.51, 2.97, 0.14); O (-2.83, -1.09, 0.22); C (-3.37, -0.42, -0.51); O (0.15, -2.66, 0.90); C (-0.41, -2.97, 1.83); O (1.04, -0.57, 3.45); C (1.83, 0.23, 3.19); O (2.64, 1.02, 2.93); C (2.90, 3.21, 3.86); O (-0.34, 2.29, 3.45); C (-1.20, 3.02, 3.55); O (-2.35, -0.38, 3.52); C (-3.09, -1.23, 3.59); O (-0.56, -2.53, 5.67); C (0.38, -3.05, 5.33); O (3.82, -1.68, 4.58); C (3.81, -2.09, 5.63); O (2.21, 0.79, 6.05); C (1.99, 1.82, 6.54); O (1.75, 2.83, 7.05); C (-1.89, 0.42, 6.80); O (-0.91, 0.93, 6.58)

Heated to 2200 K, 1.5 ps at each temperature: C3O2, 2 CO2 and 7 CO (carbon monoxide)